## Calculated electron affinities of radicals (isolated molecules, 298.15 K, from a machine-learned potential, ±2 kJ/mol)

radical	anion	electron affinity (kJ/mol)
CC(=O)C=C([O])NC(C)=O	CC(=O)C=C([O-])NC(C)=O	333.0
CC(=O)C=C(O)[N]C(C)=O	CC(=O)C=C(O)[N-]C(C)=O	314.0
C=C(C)CC(C[NH])OC(C)=O	C=C(C)CC(C[NH-])OC(C)=O	107.7
[CH2]C(=O)OC(CN)CC(=C)C	C=C(C)CC(CN)OC([CH2-])=O	192.8
N#C[CH]C=Cc1cccc(CO)c1	N#C[CH-]C=Cc1cccc(CO)c1	203.9
N#CCC=Cc1cccc(C[O])c1	N#CCC=Cc1cccc(C[O-])c1	229.9
NCc1cc2cccc([O])c2[nH]1	NCc1cc2cccc([O-])c2[nH]1	200.7
NCC1=Cc2cccc(O)c2[N]1	NCc1cc2cccc(O)c2[n-]1	256.0
[CH2]C(=O)NCC(=O)Nc1cccc(C(C)(C)C)c1	[CH2-]C(=O)NCC(=O)Nc1cccc(C(C)(C)C)c1	222.5
CC(=O)[N]CC(=O)Nc1cccc(C(C)(C)C)c1	CC(=O)[N-]CC(=O)Nc1cccc(C(C)(C)C)c1	336.3
CC(=O)N[CH]C(=O)Nc1cccc(C(C)(C)C)c1	CC(=O)N[CH-]C(=O)Nc1cccc(C(C)(C)C)c1	175.4
CC(=O)NCC(=O)[N]c1cccc(C(C)(C)C)c1	CC(=O)NCC(=O)[N-]c1cccc(C(C)(C)C)c1	300.8
[NH]c1ccc([N+](=O)[O-])s1	[NH-]c1ccc([N+](=O)[O-])s1	270.3
ClC1=NC(Cl)=N[N]1	Clc1n[n-]c(Cl)n1	375.8